Calculated conformers (isolated molecules, atoms numbered as in the SMILES, hydrogens last, ±0.1 kcal/mol):

N#Cc1ccc(C[C@@](O)(C#N)CCl)cc1

conformer	shape	ΔE (kcal/mol)
1	C5-C6-C7-C8 80°; C6-C7-C8-O9 176°; C7-C8-O9-H20 -173°; C7-C8-C12-Cl13 173°	0.00
2	C5-C6-C7-C8 83°; C6-C7-C8-O9 -63°; C7-C8-O9-H20 -173°; C7-C8-C12-Cl13 174°	0.21
3	C5-C6-C7-C8 -96°; C6-C7-C8-O9 -180°; C7-C8-O9-H20 -75°; C7-C8-C12-Cl13 65°	0.28
4	C5-C6-C7-C8 106°; C6-C7-C8-O9 67°; C7-C8-O9-H20 -173°; C7-C8-C12-Cl13 177°	0.32
5	C5-C6-C7-C8 91°; C6-C7-C8-O9 -57°; C7-C8-O9-H20 56°; C7-C8-C12-Cl13 -60°	0.48

C#CCOC(=O)c1cccc(C#N)c1

conformer	shape	ΔE (kcal/mol)
1	C2-C3-O4-C5 179°; C3-O4-C5-O6 0°; O4-C5-C7-C8 -180°	0.00
2	C2-C3-O4-C5 -179°; C3-O4-C5-O6 0°; O4-C5-C7-C8 0°	0.13
3	C2-C3-O4-C5 81°; C3-O4-C5-O6 3°; O4-C5-C7-C8 -179°	0.20
4	C2-C3-O4-C5 80°; C3-O4-C5-O6 3°; O4-C5-C7-C8 1°	0.41

CN(C)[C@@H]1CCCCC1=O

conformer	shape	ΔE (kcal/mol)
1	C1-N2-C4-C5 180°	0.00
2	C1-N2-C4-C5 -167°	1.01
3	C1-N2-C4-C5 -172°	2.21
4	C1-N2-C4-C5 -179°	4.40
5	C1-N2-C4-C5 64°	4.65

BrCCCc1ccco1

conformer	shape	ΔE (kcal/mol)
1	Br1-C2-C3-C4 -64°; C2-C3-C4-C5 -58°; C3-C4-C5-C6 111°	0.00
2	Br1-C2-C3-C4 64°; C2-C3-C4-C5 175°; C3-C4-C5-C6 115°	1.00
3	Br1-C2-C3-C4 -179°; C2-C3-C4-C5 -61°; C3-C4-C5-C6 115°	1.11
4	Br1-C2-C3-C4 -67°; C2-C3-C4-C5 -180°; C3-C4-C5-C6 113°	1.36
5	Br1-C2-C3-C4 80°; C2-C3-C4-C5 -66°; C3-C4-C5-C6 120°	2.88

18
BrCCCc1ccco1 conformer 1, 0.00 kcal/mol
Br 2.2737 -2.3242 0.2474
C 1.1767 -1.1623 1.3689
C -0.2999 -1.4239 1.1742
C -0.7962 -1.1167 -0.2402
C -0.5336 0.2886 -0.6375
C 0.2945 0.8675 -1.5430
C 0.1268 2.2848 -1.4020
C -0.7876 2.4557 -0.4191
O -1.2021 1.2516 0.0640
H 1.4520 -0.1503 1.0867
H 1.4963 -1.3652 2.3850
H -0.5291 -2.4591 1.4271
H -0.8329 -0.7868 1.8848
H -0.3012 -1.7709 -0.9563
H -1.8669 -1.3194 -0.2936
H 0.9478 0.3456 -2.2199
H 0.6187 3.0635 -1.9569
H -1.2370 3.3214 0.0305

18
BrCCCc1ccco1 conformer 2, 1.00 kcal/mol
Br 1.8655 -2.9135 1.8265
C 1.7400 -0.9896 2.1280
C 1.2170 -0.2589 0.9125
C -0.2184 -0.6361 0.5525
C -0.7587 0.1824 -0.5601
C -1.1508 -0.1017 -1.8273
C -1.5704 1.1380 -2.4128
C -1.3982 2.0786 -1.4557
O -0.9027 1.5184 -0.3174
H 2.7448 -0.6782 2.3911
H 1.0844 -0.8745 2.9864
H 1.2601 0.8108 1.1327
H 1.8717 -0.4400 0.0595
H -0.2660 -1.6844 0.2616
H -0.8542 -0.5157 1.4339
H -1.1445 -1.0748 -2.2851
H -1.9480 1.3018 -3.4061
H -1.5717 3.1376 -1.4203

18
BrCCCc1ccco1 conformer 3, 1.11 kcal/mol
Br -0.3867 -1.7854 -3.4664
C -0.2152 -0.4393 -2.0722
C -1.3828 -0.5018 -1.1131
C -1.2657 0.5763 -0.0293
C -0.0461 0.4254 0.8049
C 1.0637 1.1837 0.9907
C 1.9060 0.4589 1.8970
C 1.2428 -0.6840 2.1874
O 0.0501 -0.7255 1.5309
H -0.1617 0.5150 -2.5887
H 0.7320 -0.6382 -1.5807
H -2.3140 -0.3650 -1.6626
H -1.4191 -1.4866 -0.6478
H -1.2403 1.5668 -0.4853
H -2.1515 0.5361 0.6065
H 1.2562 2.1412 0.5398
H 2.8696 0.7498 2.2746
H 1.4626 -1.5275 2.8143

18
BrCCCc1ccco1 conformer 4, 1.36 kcal/mol
Br 1.3806 -2.7616 -2.3644
C 0.4418 -1.0810 -2.6802
C 0.4544 -0.1897 -1.4585
C -0.3583 -0.7483 -0.2924
C -0.3336 0.1448 0.8923
C -1.2752 0.8879 1.5267
C -0.6094 1.5530 2.6085
C 0.6844 1.1621 2.5451
O 0.8750 0.3042 1.5050
H -0.5652 -1.3631 -2.9743
H 0.9530 -0.6251 -3.5210
H 1.4821 -0.0130 -1.1417
H 0.0367 0.7770 -1.7535
H -1.3979 -0.8806 -0.5953
H 0.0293 -1.7311 -0.0189
H -2.3154 0.9509 1.2598
H -1.0369 2.2252 3.3306
H 1.5546 1.3883 3.1321